## Deprotonation enthalpies of CC(C)(C)CC=CC[N+](=O)[O-], calculated (isolated molecules, 298.15 K, ±0.5 kcal/mol)

ion formed: atom; deprotonation enthalpy (kcal/mol)
CC(C)(C)CC=C[CH-][N+](=O)[O-]: C; 343.1